Reaction enthalpies from bond strengths (calculated, gas phase, 298.15 K, bond dissociation enthalpies in kJ/mol, from a machine-learned potential, ±2 kJ/mol):

C=CC(O)N(C)C + chloromethane (CCl) → methane (C) + C=CC(O)N(C)CCl
Broken: H-C in C=CC(O)N(C)C 385.4, C-Cl in chloromethane (CCl) 349.7
Formed: H-C in methane (C) 438.0, C-Cl in C=CC(O)N(C)CCl 343.5
ΔH = 735.1 - 781.5 = -46.4 kJ/mol

C=CC(O)O + bromine (BrBr) → OC(O)C=CBr + hydrogen bromide (Br)
Broken: C-H in C=CC(O)O 467.0, Br-Br in bromine (BrBr) 192.5
Formed: C-Br in OC(O)C=CBr 337.5, H-Br in hydrogen bromide (Br) 364.7
ΔH = 659.5 - 702.2 = -42.7 kJ/mol

C=CC(O)P(C)C + chlorine (ClCl) → hydrogen chloride (Cl) + C=CC(O)P(C)CCl
Broken: H-C in C=CC(O)P(C)C 411.1, Cl-Cl in chlorine (ClCl) 242.0
Formed: H-Cl in hydrogen chloride (Cl) 431.1, C-Cl in C=CC(O)P(C)CCl 335.2
ΔH = 653.1 - 766.3 = -113.2 kJ/mol